Bond strengths (calculated, isolated molecules, 298.15 K, machine-learned potential, ±2 kJ/mol):

**NC(=O)CC=CC(=O)C[N+](=O)[O-]**

{"bond": "C-N", "radicals_formed": "[CH2]C(=O)C=CCC(N)=O + O=[N+][O-]", "bond_dissociation_enthalpy_kj_per_mol": 208.1}
{"bond": "C-C", "radicals_formed": "N[C]=O + [CH2]C=CC(=O)C[N+](=O)[O-]", "bond_dissociation_enthalpy_kj_per_mol": 290.3}
{"bond": "C-C", "radicals_formed": "NC(=O)CC=C[C]=O + [CH2][N+](=O)[O-]", "bond_dissociation_enthalpy_kj_per_mol": 337.5}
{"bond": "C-H", "radicals_formed": "NC(=O)[CH]C=CC(=O)C[N+](=O)[O-] + [H]", "bond_dissociation_enthalpy_kj_per_mol": 343.3}
{"bond": "C-H", "radicals_formed": "NC(=O)CC=CC(=O)[CH][N+](=O)[O-] + [H]", "bond_dissociation_enthalpy_kj_per_mol": 406.2}
{"bond": "C-C", "radicals_formed": "[CH2]C(N)=O + [CH]=CC(=O)C[N+](=O)[O-]", "bond_dissociation_enthalpy_kj_per_mol": 413.3}
{"bond": "C-C", "radicals_formed": "[CH]=CCC(N)=O + O=[C]C[N+](=O)[O-]", "bond_dissociation_enthalpy_kj_per_mol": 415.0}
{"bond": "C-N", "radicals_formed": "[NH2] + O=[C]CC=CC(=O)C[N+](=O)[O-]", "bond_dissociation_enthalpy_kj_per_mol": 420.0}
{"bond": "C-H", "radicals_formed": "NC(=O)C[C]=CC(=O)C[N+](=O)[O-] + [H]", "bond_dissociation_enthalpy_kj_per_mol": 449.9}
{"bond": "C-H", "radicals_formed": "NC(=O)CC=[C]C(=O)C[N+](=O)[O-] + [H]", "bond_dissociation_enthalpy_kj_per_mol": 456.3}
{"bond": "N-H", "radicals_formed": "[NH]C(=O)CC=CC(=O)C[N+](=O)[O-] + [H]", "bond_dissociation_enthalpy_kj_per_mol": 475.5}

**NC(=O)CC=CC(=O)Cc1ccccc1**

{"bond": "C-C", "radicals_formed": "N[C]=O + [CH2]C=CC(=O)Cc1ccccc1", "bond_dissociation_enthalpy_kj_per_mol": 297.9}
{"bond": "C-C", "radicals_formed": "NC(=O)CC=C[C]=O + [CH2]c1ccccc1", "bond_dissociation_enthalpy_kj_per_mol": 307.1}
{"bond": "C-H", "radicals_formed": "NC(=O)[CH]C=CC(=O)Cc1ccccc1 + [H]", "bond_dissociation_enthalpy_kj_per_mol": 342.7}
{"bond": "C-H", "radicals_formed": "NC(=O)CC=CC(=O)[CH]c1ccccc1 + [H]", "bond_dissociation_enthalpy_kj_per_mol": 347.0}
{"bond": "C-C", "radicals_formed": "[CH2]C(=O)C=CCC(N)=O + [c]1ccccc1", "bond_dissociation_enthalpy_kj_per_mol": 403.6}
{"bond": "C-C", "radicals_formed": "[CH]=CCC(N)=O + O=[C]Cc1ccccc1", "bond_dissociation_enthalpy_kj_per_mol": 414.4}
{"bond": "C-C", "radicals_formed": "[CH2]C(N)=O + [CH]=CC(=O)Cc1ccccc1", "bond_dissociation_enthalpy_kj_per_mol": 418.1}
{"bond": "C-N", "radicals_formed": "[NH2] + O=[C]CC=CC(=O)Cc1ccccc1", "bond_dissociation_enthalpy_kj_per_mol": 421.6}
{"bond": "C-H", "radicals_formed": "NC(=O)C[C]=CC(=O)Cc1ccccc1 + [H]", "bond_dissociation_enthalpy_kj_per_mol": 448.2}
{"bond": "C-H", "radicals_formed": "NC(=O)CC=[C]C(=O)Cc1ccccc1 + [H]", "bond_dissociation_enthalpy_kj_per_mol": 453.3}
{"bond": "C-H", "radicals_formed": "NC(=O)CC=CC(=O)Cc1c[c]ccc1 + [H]", "bond_dissociation_enthalpy_kj_per_mol": 472.0}
{"bond": "C-H", "radicals_formed": "NC(=O)CC=CC(=O)Cc1cc[c]cc1 + [H]", "bond_dissociation_enthalpy_kj_per_mol": 473.2}
{"bond": "C-H", "radicals_formed": "NC(=O)CC=CC(=O)Cc1[c]cccc1 + [H]", "bond_dissociation_enthalpy_kj_per_mol": 473.7}
{"bond": "N-H", "radicals_formed": "[NH]C(=O)CC=CC(=O)Cc1ccccc1 + [H]", "bond_dissociation_enthalpy_kj_per_mol": 477.0}

**NCC(=O)C=CCBr**

{"bond": "C-Br", "radicals_formed": "[CH2]C=CC(=O)CN + [Br]", "bond_dissociation_enthalpy_kj_per_mol": 219.2}
{"bond": "C-H", "radicals_formed": "N[CH]C(=O)C=CCBr + [H]", "bond_dissociation_enthalpy_kj_per_mol": 309.6}
{"bond": "C-C", "radicals_formed": "[CH2]N + O=[C]C=CCBr", "bond_dissociation_enthalpy_kj_per_mol": 322.8}
{"bond": "C-N", "radicals_formed": "[NH2] + [CH2]C(=O)C=CCBr", "bond_dissociation_enthalpy_kj_per_mol": 335.3}
{"bond": "C-H", "radicals_formed": "NCC(=O)C=C[CH]Br + [H]", "bond_dissociation_enthalpy_kj_per_mol": 343.2}
{"bond": "C-C", "radicals_formed": "NC[C]=O + [CH]=CCBr", "bond_dissociation_enthalpy_kj_per_mol": 401.0}
{"bond": "C-C", "radicals_formed": "[CH]=CC(=O)CN + [CH2]Br", "bond_dissociation_enthalpy_kj_per_mol": 418.3}
{"bond": "N-H", "radicals_formed": "[NH]CC(=O)C=CCBr + [H]", "bond_dissociation_enthalpy_kj_per_mol": 420.0}
{"bond": "C-H", "radicals_formed": "NCC(=O)C=[C]CBr + [H]", "bond_dissociation_enthalpy_kj_per_mol": 444.7}
{"bond": "C-H", "radicals_formed": "NCC(=O)[C]=CCBr + [H]", "bond_dissociation_enthalpy_kj_per_mol": 458.5}

**NCC(=O)C=CCC(N)=O**

{"bond": "C-C", "radicals_formed": "[CH2]C=CC(=O)CN + N[C]=O", "bond_dissociation_enthalpy_kj_per_mol": 297.7}
{"bond": "C-H", "radicals_formed": "N[CH]C(=O)C=CCC(N)=O + [H]", "bond_dissociation_enthalpy_kj_per_mol": 306.8}
{"bond": "C-C", "radicals_formed": "[CH2]N + NC(=O)CC=C[C]=O", "bond_dissociation_enthalpy_kj_per_mol": 330.2}
{"bond": "C-N", "radicals_formed": "[NH2] + [CH2]C(=O)C=CCC(N)=O", "bond_dissociation_enthalpy_kj_per_mol": 335.0}
{"bond": "C-H", "radicals_formed": "NCC(=O)C=C[CH]C(N)=O + [H]", "bond_dissociation_enthalpy_kj_per_mol": 346.5}
{"bond": "C-C", "radicals_formed": "NC[C]=O + [CH]=CCC(N)=O", "bond_dissociation_enthalpy_kj_per_mol": 410.2}
{"bond": "C-C", "radicals_formed": "[CH]=CC(=O)CN + [CH2]C(N)=O", "bond_dissociation_enthalpy_kj_per_mol": 414.7}
{"bond": "C-N", "radicals_formed": "NCC(=O)C=CC[C]=O + [NH2]", "bond_dissociation_enthalpy_kj_per_mol": 422.7}
{"bond": "N-H", "radicals_formed": "[NH]CC(=O)C=CCC(N)=O + [H]", "bond_dissociation_enthalpy_kj_per_mol": 426.7}
{"bond": "C-H", "radicals_formed": "NCC(=O)C=[C]CC(N)=O + [H]", "bond_dissociation_enthalpy_kj_per_mol": 448.2}
{"bond": "C-H", "radicals_formed": "NCC(=O)[C]=CCC(N)=O + [H]", "bond_dissociation_enthalpy_kj_per_mol": 455.5}
{"bond": "N-H", "radicals_formed": "[NH]C(=O)CC=CC(=O)CN + [H]", "bond_dissociation_enthalpy_kj_per_mol": 478.1}

**NCC(=O)C=CCC1CC1**

{"bond": "C-H", "radicals_formed": "N[CH]C(=O)C=CCC1CC1 + [H]", "bond_dissociation_enthalpy_kj_per_mol": 314.7}
{"bond": "C-C", "radicals_formed": "[CH2]N + O=[C]C=CCC1CC1", "bond_dissociation_enthalpy_kj_per_mol": 320.5}
{"bond": "C-H", "radicals_formed": "NCC(=O)C=C[CH]C1CC1 + [H]", "bond_dissociation_enthalpy_kj_per_mol": 335.8}
{"bond": "C-N", "radicals_formed": "[NH2] + [CH2]C(=O)C=CCC1CC1", "bond_dissociation_enthalpy_kj_per_mol": 336.6}
{"bond": "C-C", "radicals_formed": "[CH2]C=CC(=O)CN + [CH]1CC1", "bond_dissociation_enthalpy_kj_per_mol": 341.2}
{"bond": "C-C", "radicals_formed": "NC[C]=O + [CH]=CCC1CC1", "bond_dissociation_enthalpy_kj_per_mol": 404.8}
{"bond": "C-C", "radicals_formed": "[CH]=CC(=O)CN + [CH2]C1CC1", "bond_dissociation_enthalpy_kj_per_mol": 412.8}
{"bond": "N-H", "radicals_formed": "[NH]CC(=O)C=CCC1CC1 + [H]", "bond_dissociation_enthalpy_kj_per_mol": 418.9}
{"bond": "C-H", "radicals_formed": "NCC(=O)C=CC[C]1CC1 + [H]", "bond_dissociation_enthalpy_kj_per_mol": 446.0}
{"bond": "C-H", "radicals_formed": "NCC(=O)C=[C]CC1CC1 + [H]", "bond_dissociation_enthalpy_kj_per_mol": 448.8}
{"bond": "C-H", "radicals_formed": "NCC(=O)C=CCC1[CH]C1 + [H]", "bond_dissociation_enthalpy_kj_per_mol": 456.7}
{"bond": "C-H", "radicals_formed": "NCC(=O)[C]=CCC1CC1 + [H]", "bond_dissociation_enthalpy_kj_per_mol": 458.6}

**NCC(=O)C=CCC=O**

{"bond": "C-C", "radicals_formed": "[CH2]C=CC(=O)CN + [CH]=O", "bond_dissociation_enthalpy_kj_per_mol": 273.2}
{"bond": "C-H", "radicals_formed": "N[CH]C(=O)C=CCC=O + [H]", "bond_dissociation_enthalpy_kj_per_mol": 318.9}
{"bond": "C-C", "radicals_formed": "[CH2]N + O=[C]C=CCC=O", "bond_dissociation_enthalpy_kj_per_mol": 323.1}
{"bond": "C-H", "radicals_formed": "NCC(=O)C=C[CH]C=O + [H]", "bond_dissociation_enthalpy_kj_per_mol": 334.8}
{"bond": "C-N", "radicals_formed": "[NH2] + [CH2]C(=O)C=CCC=O", "bond_dissociation_enthalpy_kj_per_mol": 338.1}
{"bond": "C-H", "radicals_formed": "NCC(=O)C=CC[C]=O + [H]", "bond_dissociation_enthalpy_kj_per_mol": 374.9}
{"bond": "C-C", "radicals_formed": "[CH]=CC(=O)CN + [CH2]C=O", "bond_dissociation_enthalpy_kj_per_mol": 390.4}
{"bond": "C-C", "radicals_formed": "NC[C]=O + [CH]=CCC=O", "bond_dissociation_enthalpy_kj_per_mol": 401.7}
{"bond": "N-H", "radicals_formed": "[NH]CC(=O)C=CCC=O + [H]", "bond_dissociation_enthalpy_kj_per_mol": 419.8}
{"bond": "C-H", "radicals_formed": "NCC(=O)C=[C]CC=O + [H]", "bond_dissociation_enthalpy_kj_per_mol": 451.8}
{"bond": "C-H", "radicals_formed": "NCC(=O)[C]=CCC=O + [H]", "bond_dissociation_enthalpy_kj_per_mol": 462.0}